**Conformers of CSc1ccnc(C(F)(F)F)c1, computed (gas phase, atoms numbered as in the SMILES, hydrogens last, from a machine-learned potential, ±0.1 kcal/mol)**

conformer: shape | energy above the lowest (kcal/mol)
1: C1-S2-C3-C4 -179°; N6-C7-C8-F9 58° | 0.00
2: C1-S2-C3-C4 0°; N6-C7-C8-F9 -60° | 0.15